Geometry and vibrations, computed (gas phase, Å, at the energy minimum)

OB(O)[C@@H]1C[C@@H]2[C@@H](OCc3ccccc3)N[C@@H]2C1, C13H18BNO3:

36
OB(O)[C@@H]1C[C@@H]2[C@@H](OCc3ccccc3)N[C@@H]2C1 C13H18BNO3
C -0.684 -2.265 -0.815
C 0.618 3.123 0.092
H 1.429 -2.326 -0.487
C -0.961 -2.443 0.536
C 0.733 -2.123 -1.310
H 3.972 1.818 1.590
B 2.009 1.601 1.728
C 0.610 2.196 1.319
H -0.231 3.808 0.142
O 3.154 2.185 1.250
H 0.280 2.746 2.208
C -0.256 0.912 -0.553
C -0.453 1.140 0.942
C 1.058 0.180 -0.918
O 2.026 0.540 2.596
C -1.744 -2.190 -1.720
H 2.490 1.696 -1.165
H -2.480 -2.674 2.038
C -3.056 -2.284 -1.279
H -0.364 0.220 1.519
H -1.451 1.545 1.118
H -4.347 -2.530 0.422
H -1.530 -2.043 -2.771
H -3.870 -2.223 -1.988
H 0.926 -2.839 -2.107
H 1.524 3.723 0.004
H 2.897 0.240 2.858
H 1.603 -0.208 -0.043
O 1.006 -0.854 -1.877
C -2.277 -2.540 0.984
H -0.144 -2.495 1.245
N 1.591 1.388 -1.508
H -0.043 2.702 -1.952
C -3.325 -2.458 0.078
C 0.420 2.199 -1.104
H -1.132 0.534 -1.072

Vibrational wavenumbers, cm⁻¹: 16, 41, 44, 50, 60, 110, 134, 171, 233, 250, 256, 322, 360, 371, 409, 410, 416, 440, 456, 466, 520, 528, 586, 615, 622, 628, 696, 712, 727, 764, 795, 829, 840, 862, 875, 883, 912, 930, 949, 955, 987, 989, 992, 1006, 1018, 1022, 1027, 1040, 1047, 1051, 1077, 1082, 1091, 1108, 1132, 1166, 1173, 1177, 1197, 1203, 1214, 1237, 1266, 1276, 1284, 1306, 1312, 1326, 1338, 1347, 1359, 1361, 1377, 1396, 1410, 1418, 1435, 1487, 1488, 1496, 1501, 1532, 1635, 1654, 2941, 2993, 3014, 3035, 3044, 3076, 3092, 3094, 3100, 3132, 3166, 3176, 3185, 3195, 3206, 3555, 3863, 3869
Zero-point energy: 190.2 kcal/mol
Entropy at 298.15 K (vibrations below 60 cm^-1 counted as 60): 534.3 J/(mol K)
Rotational constants (GHz): 0.746, 0.278, 0.262

OB(O)[C@@H]1C[C@@H]2[C@H](C1)N[C@@H]2OCc1ccccc1, C13H18BNO3:

36
OB(O)[C@@H]1C[C@@H]2[C@H](C1)N[C@@H]2OCc1ccccc1 C13H18BNO3
H 0.948 1.109 -0.430
H -0.691 2.465 -1.609
C 0.751 2.093 0.008
H -1.476 1.581 2.498
C -1.785 0.329 -0.121
H 1.339 -1.801 -1.830
H -2.385 -1.586 -1.687
O -1.115 -0.000 -1.311
H 1.561 -4.770 1.252
H 0.481 2.861 2.025
C -1.147 -3.136 0.035
H 2.676 -3.358 -0.448
H -0.702 3.658 -0.308
C -0.528 -2.334 -0.919
O 1.784 4.398 -0.223
H -1.001 -1.369 -2.772
O 3.262 2.602 -0.401
N -1.154 -0.057 1.157
H 3.321 1.647 -0.404
C 1.606 -3.293 -0.308
C -1.319 -1.342 -1.731
H -0.889 -4.626 1.558
C 0.978 -4.091 0.646
H 2.610 4.872 -0.338
C -1.662 1.820 0.243
B 1.977 3.049 -0.229
C -0.398 -4.012 0.815
H 1.158 1.231 2.012
H -0.300 -0.590 1.055
C -0.598 2.595 -0.532
H -2.217 -3.062 0.181
C 0.451 1.896 1.511
H -2.610 2.346 0.321
C -0.973 1.357 1.558
C 0.855 -2.422 -1.086
H -2.809 -0.057 -0.188

Vibrational wavenumbers, cm⁻¹: 10, 18, 24, 52, 62, 99, 128, 156, 169, 233, 256, 326, 344, 367, 381, 409, 449, 466, 491, 514, 529, 568, 585, 600, 621, 628, 669, 705, 711, 768, 824, 833, 840, 857, 860, 879, 912, 927, 935, 946, 988, 1000, 1007, 1009, 1019, 1021, 1030, 1036, 1049, 1058, 1074, 1093, 1096, 1110, 1134, 1170, 1174, 1198, 1203, 1216, 1239, 1258, 1278, 1285, 1292, 1301, 1320, 1331, 1338, 1350, 1357, 1364, 1380, 1393, 1418, 1425, 1427, 1479, 1489, 1493, 1499, 1533, 1634, 1654, 2997, 3015, 3024, 3030, 3054, 3075, 3080, 3099, 3108, 3114, 3170, 3176, 3186, 3197, 3208, 3536, 3852, 3892
Zero-point energy: 190.4 kcal/mol
Entropy at 298.15 K (vibrations below 60 cm^-1 counted as 60): 539.0 J/(mol K)
Rotational constants (GHz): 0.700, 0.257, 0.224

OB(O)[C@@H]1C[C@@H]2OCCC[C@@H]2S1, C7H13BO3S:

25
OB(O)[C@@H]1C[C@@H]2OCCC[C@@H]2S1 C7H13BO3S
C 1.170 -0.812 1.444
O -0.096 0.206 3.372
C 0.924 -0.400 -1.202
H -2.293 0.053 -2.400
H 1.890 -0.415 -1.709
C 0.875 0.835 -0.301
H 1.641 1.302 1.663
B -0.155 -0.637 2.303
C -0.195 -0.431 -2.238
H 1.231 1.714 -0.853
H -0.932 0.241 3.841
H 1.928 -1.319 2.042
H -1.190 -1.863 1.264
S 0.889 -1.830 -0.057
O -0.429 1.079 0.194
H -1.876 -0.863 -0.954
C 1.721 0.517 0.913
H 0.051 0.301 -3.014
H -2.330 1.477 -0.324
C -1.403 1.214 -0.829
O -1.290 -1.350 2.075
C -1.539 -0.070 -1.622
H -0.231 -1.406 -2.724
H 2.763 0.414 0.610
H -1.122 2.043 -1.492

Vibrational wavenumbers, cm⁻¹: 55, 91, 101, 179, 199, 243, 283, 341, 362, 375, 411, 449, 488, 499, 547, 603, 621, 652, 664, 733, 781, 793, 868, 880, 900, 924, 940, 988, 1002, 1026, 1050, 1067, 1074, 1081, 1121, 1146, 1151, 1192, 1214, 1227, 1254, 1280, 1301, 1330, 1340, 1344, 1368, 1380, 1394, 1399, 1416, 1433, 1481, 1486, 1491, 1509, 2980, 2991, 3020, 3052, 3054, 3063, 3070, 3083, 3101, 3114, 3118, 3752, 3860
Zero-point energy: 131.2 kcal/mol
Entropy at 298.15 K (vibrations below 60 cm^-1 counted as 60): 429.7 J/(mol K)
Rotational constants (GHz): 1.219, 0.755, 0.677

OB(O)[C@@H]1C[C@@H]2OCCC[C@H]2S1, C7H13BO3S:

25
OB(O)[C@@H]1C[C@@H]2OCCC[C@H]2S1 C7H13BO3S
H 2.524 -2.817 0.217
H -1.728 -2.441 0.783
H 0.906 0.085 1.359
H 1.655 1.794 -0.290
C 0.752 1.210 -0.458
C 1.728 -2.187 0.606
H 0.406 -3.771 1.183
S -1.739 0.668 0.483
H 0.671 1.005 -1.528
O 1.756 -0.994 -0.171
C -0.762 -1.959 0.933
B -1.035 3.000 -0.993
C 0.382 -2.896 0.533
H 0.224 -3.248 -0.488
C -0.486 1.964 0.069
H -0.222 2.466 0.999
O -0.350 4.165 -1.153
C 0.762 -0.106 0.284
H -0.729 -0.965 -0.964
H -0.733 4.712 -1.842
H 1.961 -1.938 1.649
H -2.518 1.904 -1.518
H -0.685 -1.692 1.990
C -0.622 -0.706 0.091
O -2.119 2.746 -1.770

Vibrational wavenumbers, cm⁻¹: 43, 56, 110, 167, 188, 237, 279, 337, 338, 362, 414, 437, 459, 501, 523, 562, 581, 663, 688, 696, 793, 844, 869, 873, 908, 943, 975, 992, 1020, 1032, 1068, 1075, 1089, 1111, 1135, 1163, 1180, 1198, 1212, 1239, 1259, 1275, 1304, 1326, 1332, 1363, 1378, 1385, 1392, 1405, 1418, 1445, 1484, 1498, 1501, 1510, 2955, 2988, 3036, 3042, 3043, 3048, 3073, 3090, 3098, 3116, 3120, 3748, 3853
Zero-point energy: 131.3 kcal/mol
Entropy at 298.15 K (vibrations below 60 cm^-1 counted as 60): 437.4 J/(mol K)
Rotational constants (GHz): 1.844, 0.479, 0.410

OB(O)[C@@H]1C[C@H]2OCCC[C@@H]2S1, C7H13BO3S:

25
OB(O)[C@@H]1C[C@H]2OCCC[C@@H]2S1 C7H13BO3S
H -0.107 1.351 -2.005
H 0.610 2.311 -0.705
H -2.971 -1.826 1.454
H -0.494 -1.877 1.298
C -0.414 -0.933 -0.622
C -2.399 0.196 1.041
C 1.751 0.517 -1.208
H 3.963 2.409 0.468
O 3.263 0.138 0.862
S 1.319 -1.274 -1.025
O 3.325 2.223 -0.224
B 2.835 0.955 -0.134
H -3.093 -1.371 -0.243
H -1.896 0.298 2.011
O -1.704 0.979 0.076
H -1.156 -2.875 0.006
C -1.085 -1.853 0.379
H 2.816 -0.716 0.794
H 0.109 0.472 0.900
C -2.476 -1.275 0.653
H -3.392 0.632 1.122
C -0.394 0.488 -0.082
H 2.152 0.662 -2.210
H -0.991 -0.927 -1.550
C 0.429 1.297 -1.057

Vibrational wavenumbers, cm⁻¹: 38, 56, 106, 182, 205, 253, 284, 335, 350, 363, 414, 441, 464, 493, 519, 569, 583, 649, 712, 750, 784, 807, 860, 873, 912, 943, 990, 998, 1008, 1030, 1070, 1078, 1086, 1109, 1138, 1159, 1164, 1200, 1210, 1232, 1255, 1264, 1304, 1322, 1332, 1363, 1378, 1386, 1394, 1407, 1419, 1443, 1484, 1498, 1509, 1512, 2941, 2987, 3033, 3043, 3046, 3058, 3082, 3089, 3097, 3116, 3117, 3721, 3852
Zero-point energy: 131.3 kcal/mol
Entropy at 298.15 K (vibrations below 60 cm^-1 counted as 60): 435.1 J/(mol K)
Rotational constants (GHz): 1.492, 0.544, 0.476